**Calculated heats of reaction (isolated molecules, 298.15 K, from a machine-learned potential, ±3 kJ/mol)**

{"reaction": "C=CCNC(=O)NCC=O + Cl → O=CCNC(=O)NCCCCl", "delta_h_kj_per_mol": -69, "gibbs_energy_of_reaction_kj_per_mol": -22}
{"reaction": "NC(=O)c1ccccc1[N+](=O)[O-] + 3 [H][H] → NC(=O)c1ccccc1N + 2 O", "delta_h_kj_per_mol": -499, "gibbs_energy_of_reaction_kj_per_mol": -483}
{"reaction": "CC(C)CSCc1ccccc1 + ClCl → CC(C)CSCc1ccc(Cl)cc1 + Cl", "delta_h_kj_per_mol": -123, "gibbs_energy_of_reaction_kj_per_mol": -121}
{"reaction": "CCc1ccc2cccc(CO)c2c1 → CCc1ccc2cccc(C=O)c2c1 + [H][H]", "delta_h_kj_per_mol": 61, "gibbs_energy_of_reaction_kj_per_mol": 26}
{"reaction": "COCC(=O)NC1CC2CCCC2C1 + C → CC(=O)NC1CC2CCCC2C1 + COC", "delta_h_kj_per_mol": 24, "gibbs_energy_of_reaction_kj_per_mol": 15}
{"reaction": "CCC(CCN(C)C)NC(C)=O + O → CC(=O)O + CCC(N)CCN(C)C", "delta_h_kj_per_mol": 32, "gibbs_energy_of_reaction_kj_per_mol": 25}